Computed enthalpies of homolysis (gas phase, 298.15 K, ±0.5 kcal/mol)

CC(C)(F)CBr:

bond: radicals formed | enthalpy of homolysis (kcal/mol)
C-F: C[C](C)CBr + fluorine atom ([F]) | 110.6
C-H: [CH2]C(C)(F)CBr + hydrogen atom ([H]) | 103.7
C-H: CC(C)(F)[CH]Br + hydrogen atom ([H]) | 100.0
C-C: C[C](C)F + [CH2]Br | 89.5
C-C: methyl radical ([CH3]) + C[C](F)CBr | 87.4
C-Br: [CH2]C(C)(C)F + bromine atom ([Br]) | 71.6

CC(C)(F)CC(=O)O:

C-F: C[C](C)CC(=O)O + fluorine atom ([F]) | 115.5
O-H: CC(C)(F)CC([O])=O + hydrogen atom ([H]) | 110.1
C-O: CC(C)(F)C[C]=O + hydroxyl radical ([OH]) | 109.5
C-H: [CH2]C(C)(F)CC(=O)O + hydrogen atom ([H]) | 103.6
C-H: CC(C)(F)[CH]C(=O)O + hydrogen atom ([H]) | 95.9
C-C: [CH2]C(C)(C)F + O=[C]O | 93.6
C-C: methyl radical ([CH3]) + C[C](F)CC(=O)O | 92.1
C-C: C[C](C)F + [CH2]C(=O)O | 85.9

CC(C)(F)CC(F)(F)F:

C-F: CC(C)(F)C[C](F)F + fluorine atom ([F]) | 126.3
C-F: C[C](C)CC(F)(F)F + fluorine atom ([F]) | 113.3
C-H: [CH2]C(C)(F)CC(F)(F)F + hydrogen atom ([H]) | 103.7
C-H: CC(C)(F)[CH]C(F)(F)F + hydrogen atom ([H]) | 102.7
C-C: [CH2]C(C)(C)F + F[C](F)F | 99.9
C-C: C[C](C)F + [CH2]C(F)(F)F | 90.6
C-C: methyl radical ([CH3]) + C[C](F)CC(F)(F)F | 90.1